Conformers, calculated (isolated molecules, atoms numbered as in the SMILES, hydrogens last, from a machine-learned potential, ±0.004 eV)

**C[C@@H](COC(=O)n1ccnc1C=O)[C@@H](O)COc1nnno1**

conformer  shape                                                                                                                         energy above the lowest (eV)
1          C1-C2-C3-O4 69°; C2-C3-O4-C5 -96°; C3-O4-C5-O6 -1°; O4-C5-N7-C8 170°; N10-C11-C12-O13 160°; hydrogen bond O15-H···O13 1.84 Å  0.000
2          C1-C2-C3-O4 -168°; C2-C3-O4-C5 81°; C3-O4-C5-O6 4°; O4-C5-N7-C8 170°; N10-C11-C12-O13 167°                                    0.048
3          C1-C2-C3-O4 -149°; C2-C3-O4-C5 80°; C3-O4-C5-O6 -2°; O4-C5-N7-C8 -155°; N10-C11-C12-O13 -154°                                 0.079
4          C1-C2-C3-O4 -59°; C2-C3-O4-C5 -93°; C3-O4-C5-O6 10°; O4-C5-N7-C8 -150°; N10-C11-C12-O13 -157°                                 0.182
5          C1-C2-C3-O4 -163°; C2-C3-O4-C5 178°; C3-O4-C5-O6 0°; O4-C5-N7-C8 0°; N10-C11-C12-O13 -1°; hydrogen bond O15-H···N19 2.21 Å    0.188

**c1noc2c1C[C@@H]1CCNCC[C@@H]1C2**

conformer  shape                    energy above the lowest (eV)
1          differs in other angles  0.000
2          differs in other angles  0.013
3          differs in other angles  0.017
4          differs in other angles  0.091
5          differs in other angles  0.170

**CN(C)c1ccc(P(C)C)s1**

conformer  shape                                energy above the lowest (eV)
1          C1-N2-C4-C5 -155°; C6-C7-P8-C9 130°  0.000
2          C1-N2-C4-C5 16°; C6-C7-P8-C9 55°     0.075
3          C1-N2-C4-C5 -156°; C6-C7-P8-C9 -23°  0.082

**C(#C[C@@H]1C[C@@H]2CCCN[C@@H]2CS1)[C@H]1CCNC1**

conformer  shape                                                                                             energy above the lowest (eV)
1          C2 on C3 equatorial; C6 on C5 equatorial; N9 on C10 axial; C4 on C5 axial; C11 on C10 equatorial  0.000
2          differs in other angles                                                                           0.259
3          differs in other angles                                                                           0.298
4          differs in other angles                                                                           0.352

**C(#C[C@@H]1C[C@@H]2CCCN[C@H]2CS1)[C@@H]1CCNC1**

conformer  shape                                                                                                       energy above the lowest (eV)
1          C2 on C3 equatorial; C6 on C5 equatorial; N9 on C10 equatorial; C4 on C5 equatorial; C11 on C10 equatorial  0.000
2          differs in other angles                                                                                     0.253
3          differs in other angles                                                                                     0.273
4          differs in other angles                                                                                     0.274
5          differs in other angles                                                                                     0.296

**C(#C[C@@H]1C[C@H]2CCCN[C@@H]2CS1)[C@@H]1CCNC1**

conformer  shape                    energy above the lowest (eV)
1          differs in other angles  0.000
2          differs in other angles  0.063
3          differs in other angles  0.216
4          differs in other angles  0.236
5          differs in other angles  0.258